Bonds broken and formed, computed (isolated molecules, 298.15 K, bond dissociation enthalpies in kJ/mol, machine-learned potential, ±2 kJ/mol)

C=C(C)C1C=CC1 + OO -> OC1C=CC1 + C=C(C)O
Broken: C-C in C=C(C)C1C=CC1 375.0, O-O in OO 209.5
Formed: C-O in OC1C=CC1 364.5, C-O in C=C(C)O 458.8
ΔH = 584.5 - 823.3 = -238.8 kJ/mol